Bond lengths and angles, computed (isolated molecules, atoms numbered as in the SMILES, hydrogens last):

CS(=O)(=O)[C@](N)(C#N)Cc1ccc(Cl)cc1:

bond: length (Å)
C1-S2: 1.765
S2=O3: 1.436
S2=O4: 1.435
S2-C5: 1.862
C5-N6: 1.440
C5-C7: 1.467
C7#N8: 1.156
C5-C9: 1.538
C9-C10: 1.504
C10:C11: 1.396
C11:C12: 1.389
C12:C13: 1.389
C13-Cl14: 1.730
C13:C15: 1.389
C15:C16: 1.390
C16:C10: 1.395

angle: value (degrees)
C1-S2-O3: 109.7
C1-S2-O4: 107.6
C1-S2-C5: 108.5
O3-S2-O4: 119.9
O3-S2-C5: 105.6
O4-S2-C5: 105.0
S2-C5-N6: 107.2
S2-C5-C7: 107.2
S2-C5-C9: 111.9
N6-C5-C7: 109.6
N6-C5-C9: 108.8
C7-C5-C9: 112.0
C5-C7-N8: 177.7
C5-C9-C10: 116.4

COC/C=C/[C@H]1C[C@H]1CF:

bond: length (Å)
C1-O2: 1.412
O2-C3: 1.418
C3-C4: 1.497
C4=C5: 1.334
C5-C6: 1.480
C6-C7: 1.499
C7-C8: 1.505
C8-C9: 1.489
C9-F10: 1.394
C8-C6: 1.516

angle: value (degrees)
C1-O2-C3: 112.2
O2-C3-C4: 112.2
C3-C4-C5: 123.5
C4-C5-C6: 126.3
C5-C6-C7: 122.6
C5-C6-C8: 120.9
C7-C6-C8: 59.9
C6-C7-C8: 60.6
C7-C8-C9: 117.7
C7-C8-C6: 59.5
C9-C8-C6: 119.8
C8-C9-F10: 110.4

COC/C=C/[C@H]1C[C@@H]1CF:

bond: length (Å)
C1-O2: 1.410
O2-C3: 1.417
C3-C4: 1.497
C4=C5: 1.334
C5-C6: 1.479
C6-C7: 1.498
C7-C8: 1.506
C8-C9: 1.488
C9-F10: 1.392
C8-C6: 1.509

angle: value (degrees)
C1-O2-C3: 112.3
O2-C3-C4: 112.8
C3-C4-C5: 123.4
C4-C5-C6: 125.9
C5-C6-C7: 121.8
C5-C6-C8: 119.3
C7-C6-C8: 60.1
C6-C7-C8: 60.3
C7-C8-C9: 118.5
C7-C8-C6: 59.6
C9-C8-C6: 118.8
C8-C9-F10: 110.4

C=C[C@H]1C(=O)OC[C@H]1c1ccc(C)cc1:

bond: length (Å)
C1=C2: 1.331
C2-C3: 1.491
C3-C4: 1.523
C4=O5: 1.194
C4-O6: 1.358
O6-C7: 1.438
C7-C8: 1.529
C8-C9: 1.509
C9:C10: 1.396
C10:C11: 1.390
C11:C12: 1.394
C12-C13: 1.502
C12:C14: 1.394
C14:C15: 1.390
C8-C3: 1.544
C15:C9: 1.394

angle: value (degrees)
C1-C2-C3: 123.4
C2-C3-C4: 113.6
C2-C3-C8: 117.1
C4-C3-C8: 102.1
C3-C4-O5: 128.4
C3-C4-O6: 109.2
O5-C4-O6: 122.4
C4-O6-C7: 110.2
O6-C7-C8: 106.0
C7-C8-C9: 113.9
C7-C8-C3: 100.2
C9-C8-C3: 112.9
C8-C9-C10: 122.3
C8-C9-C15: 119.5

O=S(=O)(Nc1ccns1)[C@H]1CNC[C@H]2NCNC[C@H]21:

bond: length (Å)
O1=S2: 1.423
S2=O3: 1.429
S2-N4: 1.645
N4-C5: 1.395
C5:C6: 1.373
C6:C7: 1.417
C7:N8: 1.317
N8:S9: 1.651
S2-C10: 1.800
C10-C11: 1.554
C11-N12: 1.463
N12-C13: 1.460
C13-C14: 1.529
C14-N15: 1.455
N15-C16: 1.442
C16-N17: 1.460
N17-C18: 1.468
C18-C19: 1.531
S9:C5: 1.723
C19-C10: 1.539
C19-C14: 1.533

angle: value (degrees)
O1-S2-O3: 120.2
O1-S2-N4: 106.4
O1-S2-C10: 110.6
O3-S2-N4: 107.8
O3-S2-C10: 105.2
N4-S2-C10: 105.7
S2-N4-C5: 122.3
N4-C5-C6: 131.7
N4-C5-S9: 119.8
C6-C5-S9: 108.5
C5-C6-C7: 109.7
C6-C7-N8: 117.9
C7-N8-S9: 108.4
N8-S9-C5: 95.5

O=S(=O)(Nc1ccns1)[C@H]1CNC[C@H]2NCNC[C@@H]21:

bond: length (Å)
O1=S2: 1.427
S2=O3: 1.426
S2-N4: 1.646
N4-C5: 1.392
C5:C6: 1.371
C6:C7: 1.416
C7:N8: 1.318
N8:S9: 1.649
S2-C10: 1.789
C10-C11: 1.533
C11-N12: 1.450
N12-C13: 1.460
C13-C14: 1.530
C14-N15: 1.456
N15-C16: 1.463
C16-N17: 1.442
N17-C18: 1.457
C18-C19: 1.533
S9:C5: 1.716
C19-C10: 1.538
C19-C14: 1.529

angle: value (degrees)
O1-S2-O3: 121.9
O1-S2-N4: 104.2
O1-S2-C10: 107.5
O3-S2-N4: 107.0
O3-S2-C10: 107.4
N4-S2-C10: 108.1
S2-N4-C5: 126.2
N4-C5-C6: 130.0
N4-C5-S9: 121.1
C6-C5-S9: 108.9
C5-C6-C7: 109.5
C6-C7-N8: 117.7
C7-N8-S9: 108.6
N8-S9-C5: 95.4